Conformers of C1CC[C@H]2CCCNCC[C@@H]2CC1, computed (isolated molecules, atoms numbered as in the SMILES, hydrogens last, ±0.1 kcal/mol)

{"conformer": "1", "shape": "differs in other angles", "energy_above_the_lowest_kcal_per_mol": 0.00}
{"conformer": "2", "shape": "differs in other angles", "energy_above_the_lowest_kcal_per_mol": 1.75}
{"conformer": "3", "shape": "differs in other angles", "energy_above_the_lowest_kcal_per_mol": 2.48}
{"conformer": "4", "shape": "differs in other angles", "energy_above_the_lowest_kcal_per_mol": 3.03}
{"conformer": "5", "shape": "differs in other angles", "energy_above_the_lowest_kcal_per_mol": 4.44}